Calculated positions (Å), displacements from the relaxed shape (Å), forces (eV/Å, ±0.009) and work on the way back, half of force times distance (eV), a distorted molecule. Atoms in the order of the SMILES, hydrogens last

## OB(O)CB[SiH3]

14
positions, displacements, forces, work
O -0.430 0.260 1.861 0.000 0.000 0.000 -0.035 0.057 -0.093 0.000
B -0.618 1.102 0.809 0.000 0.000 0.000 -0.042 -0.105 0.208 0.000
O -1.717 1.911 0.826 0.000 0.000 0.000 0.025 0.017 -0.057 0.000
C 0.436 1.062 -0.380 0.000 0.000 0.000 0.184 -0.338 -0.006 0.000
B 0.125 -0.272 -1.101 0.000 0.000 0.000 -1.239 1.774 -1.111 0.000
Si 0.581 -2.078 -0.846 -0.293 -0.032 -0.332 4.055 -0.116 4.350 1.314
H -1.120 0.351 2.522 0.000 0.000 0.000 0.006 0.015 0.006 0.000
H -1.791 2.466 0.050 0.000 0.000 0.000 -0.013 0.009 0.004 0.000
H 1.418 1.064 0.097 0.000 0.000 0.000 -0.009 -0.058 0.038 0.000
H 0.311 1.944 -1.008 0.000 0.000 0.000 -0.016 -0.087 -0.037 0.000
H -0.664 -0.263 -2.001 0.000 0.000 0.000 -0.238 0.622 -0.184 0.000
H 1.549 -2.699 -1.662 0.000 0.000 0.000 0.392 -0.656 -1.379 0.000
H 1.852 -1.937 0.589 0.000 0.000 0.000 -1.714 -0.171 -1.952 0.000
H -0.222 -2.944 -0.085 0.000 0.000 0.000 -1.356 -0.966 0.214 0.000

Sum of the work: 1.314 eV. Energy above the relaxed shape: 1.782 eV